Tautomers (calculated, isolated molecules, 298.15 K, machine-learned potential, ±0.5 kcal/mol)

tautomer A	tautomer B	ΔH (A to B) (kcal/mol)	ΔG (A to B) (kcal/mol)	B at equilibrium (%)
CC(=O)C=NOC(=O)Cc1ccc([N+](=O)[O-])cc1	CC(=O)C=NOC(O)=Cc1ccc([N+](=O)[O-])cc1	15.8	16.3	<1
CC(=O)C=NOC(=O)Cc1ccc([N+](=O)[O-])cc1	C=C(O)C=NOC(=O)Cc1ccc([N+](=O)[O-])cc1	6.6	7.5	<1
CC(=O)C=NOC(=O)Cc1ccc([N+](=O)[O-])cc1	C=C(O)C=NOC(O)=Cc1ccc([N+](=O)[O-])cc1	24.8	26.0	<1
C#CN1CCC(S(C)(=O)=O)CC1=O	C#CN1CCC(S(C)(=O)=O)C=C1O	14.7	14.9	<1
CC(C)(C)C(CN)NC(=O)c1ccccc1	CC(C)(C)C(CN)N=C(O)c1ccccc1	8.5	8.6	<1
COC(=O)CC=CCSC	COC(O)=CC=CCSC	20.2	20.2	<1
OCC(CCc1ccccn1)c1ccc(F)cc1	OCC(CC=C1C=CC=CN1)c1ccc(F)cc1	20.1	19.4	<1
CC(=O)NCC(=O)CC(F)(F)F	CC(=O)NC=C(O)CC(F)(F)F	4.2	5.2	<1
CC(=O)NCC(=O)CC(F)(F)F	C=C(O)NC=C(O)CC(F)(F)F	30.7	31.2	<1
CC(=O)NCC(=O)CC(F)(F)F	C=C(O)NCC(O)=CC(F)(F)F	33.1	34.7	<1
CC(=O)NCC(=O)CC(F)(F)F	C=C(O)NCC(=O)CC(F)(F)F	25.9	26.9	<1
COc1nc(C=O)c[nH]1	COC1=NC(=CO)C=N1	9.9	10.4	<1
COc1nc(C=O)c[nH]1	COc1ncc(C=O)[nH]1	-2.7	-2.6	99
COc1nc(C=O)c[nH]1	COC1=NC(C=O)C=N1	16.8	16.4	<1
O=CCC(=O)CC(=O)O	O=CC=C(O)C=C(O)O	7.1	9.4	<1
O=CCC(=O)CC(=O)O	O=C(O)C=C(O)C=CO	-3.0	-0.8	80
O=CCC(=O)CC(=O)O	O=C(C=CO)C=C(O)O	3.3	5.6	<1
O=CCC(=O)CC(=O)O	O=C(O)CC(=O)C=CO	-3.4	-1.8	95
O=Cn1nnnc1NO	O=Cn1[nH]nnc1=NO	18.2	17.7	<1
O=Cn1nnnc1NO	O=CN1NNN=C1N=O	51.8	51.1	<1
O=Cn1nnnc1NO	O=Cn1nn[nH]c1=NO	4.5	3.5	<1
COC(=O)CC(C(C)=O)C(=O)O	C=C(O)C(C=C(O)OC)C(=O)O	38.1	38.9	<1
COC(=O)CC(C(C)=O)C(=O)O	C=C(O)C(CC(=O)OC)=C(O)O	29.8	31.4	<1
COC(=O)CC(C(C)=O)C(=O)O	COC(O)=CC(C(=O)O)=C(C)O	23.0	24.5	<1
COC(=O)CC(C(C)=O)C(=O)O	COC(O)=CC(C(C)=O)=C(O)O	29.9	31.7	<1
CC(C)c1ccnc(C(N)=O)n1	CC(C)c1ccnc(C(=N)O)n1	10.9	11.6	<1
CC(C)c1ccnc(C(N)=O)n1	C=C(C)C1=NC(C(N)=O)NC=C1	24.0	24.3	<1
CC(C)c1ccnc(C(N)=O)n1	CC(C)=C1C=CN=C(C(=N)O)N1	21.6	21.4	<1
CC(C)c1ccnc(C(N)=O)n1	C=C(C)C1=CC=NC(C(N)=O)N1	23.8	24.0	<1
NC(Cc1ccccc1)C(=O)OC[N+](=O)[O-]	NC(=Cc1ccccc1)C(O)OC=[N+]([O-])O	30.9	31.2	<1
NC(Cc1ccccc1)C(=O)OC[N+](=O)[O-]	N=C(Cc1ccccc1)C(O)OC=[N+]([O-])O	29.6	29.4	<1
NC(Cc1ccccc1)C(=O)OC[N+](=O)[O-]	NC(Cc1ccccc1)=C(O)OC[N+](=O)[O-]	22.4	22.5	<1
NC(Cc1ccccc1)C(=O)OC[N+](=O)[O-]	NC(Cc1ccccc1)C(=O)OC=[N+]([O-])O	15.6	15.4	<1